# Calculated reaction energies (gas phase, 298.15 K, ±2 kJ/mol)

| reaction | heat of reaction (kJ/mol) | Gibbs energy of reaction (kJ/mol) | log10 K |
| --- | --- | --- | --- |
| C=NCCN + C → C=NCC + CN | 22.8 | 14.3 | -2.5 |
| C=NCCN + [H][H] → CNCCN | -95.8 | -59.7 | 10.5 |
| ON=CC1CCOCS1 + ClCl → ON=CC1CC(Cl)OCS1 + Cl | -138.2 | -136.0 | 23.8 |
| ON=CC1CCOCS1 + ClCl → ON=CC1CCOC(Cl)S1 + Cl | -117.1 | -114.4 | 20.0 |
| NCCSCCO + OO → NCCS(=O)CCO + O | -221.1 | -214.4 | 37.6 |
| NCCSCCO + ClCl → NC(Cl)CSCCO + Cl | -148.1 | -140.8 | 24.7 |
| C#CC1CC1C=CO + C → C#C + CC1CC1C=CO | 31.2 | 31.7 | -5.6 |
| C#CC1CC1C=CO + BrBr → C#CC1CC1C(Br)C(O)Br | -109.4 | -61.9 | 10.8 |
| CC=CCOO + Cl → CC(Cl)CCOO | -69.5 | -23.2 | 4.1 |
| CC=CCOO → CC=CC=O + O | -259.9 | -303.6 | 53.2 |
| C1CCNC2CC2CC1 + ClCl → ClC12CCCCCNC1C2 + Cl | -132.8 | -129.7 | 22.7 |
| C1CCNC2CC2CC1 + ClCl → ClC1CCCC2CC2NC1 + Cl | -132.0 | -130.0 | 22.8 |
| CC(=O)OOC(=O)CF + C → CC(=O)OOC=O + CCF | 11.1 | 4.0 | -0.7 |
| CC(=O)OOC(=O)CF + ClCl → CC(=O)OOC(=O)C(F)Cl + Cl | -109.2 | -105.9 | 18.6 |
| C=C=Cc1ccco1 + Cl → ClCC=Cc1ccco1 | -110.4 | -65.4 | 11.5 |
| C=C=Cc1ccco1 + O[N+](=O)[O-] → C=C=Cc1occc1[N+](=O)[O-] + O | -108.4 | -101.7 | 17.8 |
| CC(C=O)C[SiH3] + O → CC(C[SiH3])C(O)O | -30.5 | 18.6 | -3.3 |
| CC(C=O)C[SiH3] + ClCl → O=CC(C[SiH3])CCl + Cl | -115.0 | -111.9 | 19.6 |
| C#CCC(N)C(=O)O + ClCl → C#CCC(N)(Cl)C(=O)O + Cl | -126.4 | -124.1 | 21.7 |
| C#CCC(N)C(=O)O + C → C#C + CCC(N)C(=O)O | 30.0 | 27.2 | -4.8 |
| C=CCC(C=C)OC=C + C → C=CC + C=COC(C)C=C | 9.3 | 0.8 | -0.1 |
| C=CCC(C=C)OC=C + C=CC=C → C=CCC(C=C)OC1CC=CCC1 | -159.0 | -99.1 | 17.4 |
| CO[SiH2]OC + ClCl → CO[SiH2]OCCl + Cl | -123.9 | -121.1 | 21.2 |